Bonds broken and formed, calculated (gas phase, 298.15 K, bond dissociation enthalpies in kJ/mol, machine-learned potential, ±2 kJ/mol)

CCc1cnc(C#N)nc1 + hydrogen chloride, Cl -> chloromethane, CCl + Cc1cnc(C#N)nc1; broken C-C in CCc1cnc(C#N)nc1 326.1, Cl-H in hydrogen chloride, Cl 431.1; formed C-Cl in chloromethane, CCl 349.7, C-H in Cc1cnc(C#N)nc1 376.4; ΔH 757.2 - 726.1 = 31.1 kJ/mol